Tautomers (calculated, gas phase, 298.15 K, ±1.9 to 4 kJ/mol):

{"tautomer_a": "O=C(NCCc1cccc2ccc3c(c12)NCCC3)c1nnon1", "tautomer_b": "OC(=NCCc1cccc2ccc3c(c12)NCCC3)c1nnon1", "delta_h_a_to_b_kj_per_mol": 59.1, "delta_g_a_to_b_kj_per_mol": 58.9}
{"tautomer_a": "O=C(NCO)C1CCCC1", "tautomer_b": "OCNC(O)=C1CCCC1", "delta_h_a_to_b_kj_per_mol": 99.6, "delta_g_a_to_b_kj_per_mol": 98.6}
{"tautomer_a": "O=C(NCO)C1CCCC1", "tautomer_b": "OCN=C(O)C1CCCC1", "delta_h_a_to_b_kj_per_mol": 60.1, "delta_g_a_to_b_kj_per_mol": 60.8}